Calculated conformers (isolated molecules, atoms numbered as in the SMILES, hydrogens last, machine-learned potential, ±0.4 kJ/mol)

CCCN[C@@]1(OC(F)(F)F)N[C@@H](NO)CCCCS1

conformer	shape	relative energy (kJ/mol)
1	C1-C2-C3-N4 -177°; C2-C3-N4-C5 -168°; C3-N4-C5-O6 51°; N4-C5-O6-C7 63°; C5-O6-C7-F8 -163°	0.0
2	C1-C2-C3-N4 66°; C2-C3-N4-C5 -175°; C3-N4-C5-O6 71°; N4-C5-O6-C7 45°; C5-O6-C7-F8 -86°	6.7
3	C1-C2-C3-N4 180°; C2-C3-N4-C5 -178°; C3-N4-C5-O6 48°; N4-C5-O6-C7 66°; C5-O6-C7-F8 -37°	7.4
4	C1-C2-C3-N4 -174°; C2-C3-N4-C5 -67°; C3-N4-C5-O6 60°; N4-C5-O6-C7 68°; C5-O6-C7-F8 -147°	16.5

CCCN[C@@]1(OC(F)(F)F)N[C@H](NO)CCCCS1

conformer	shape	relative energy (kJ/mol)
1	C1-C2-C3-N4 62°; C2-C3-N4-C5 178°; C3-N4-C5-O6 54°; N4-C5-O6-C7 72°; C5-O6-C7-F8 -42°	0.0
2	C1-C2-C3-N4 65°; C2-C3-N4-C5 -174°; C3-N4-C5-O6 -43°; N4-C5-O6-C7 -72°; C5-O6-C7-F8 -86°	2.9
3	C1-C2-C3-N4 63°; C2-C3-N4-C5 174°; C3-N4-C5-O6 47°; N4-C5-O6-C7 73°; C5-O6-C7-F8 81°	14.0
4	C1-C2-C3-N4 63°; C2-C3-N4-C5 122°; C3-N4-C5-O6 63°; N4-C5-O6-C7 169°; C5-O6-C7-F8 166°; hydrogen bond N11-H···O14 2.17 Å	17.6
5	C1-C2-C3-N4 -55°; C2-C3-N4-C5 -69°; C3-N4-C5-O6 66°; N4-C5-O6-C7 -168°; C5-O6-C7-F8 -160°; hydrogen bond O14-H···N11 2.12 Å	18.5

CCCN[C@@H]1[C@@H](C)C[C@@H](B(O)OC(=O)O)C[C@@]1(C)CCO

conformer	shape	relative energy (kJ/mol)
1	C1-C2-C3-N4 -65°; C2-C3-N4-C5 179°; C3-N4-C5-C6 -114°; C8-C9-B10-O11 -121°; C9-B10-O11-H38 -180°; N4 on C5 equatorial; C7 on C6 equatorial; B10 on C9 equatorial; C18 on C17 axial; C19 on C17 equatorial; hydrogen bond O11-H···O14 1.87 Å	0.0
2	C1-C2-C3-N4 68°; C2-C3-N4-C5 89°; C3-N4-C5-C6 -133°; C8-C9-B10-O11 1°; C9-B10-O11-H38 180°; N4 on C5 equatorial; C7 on C6 equatorial; B10 on C9 equatorial; C18 on C17 axial; C19 on C17 equatorial; hydrogen bond O11-H···O14 1.87 Å	3.7
3	C1-C2-C3-N4 -65°; C2-C3-N4-C5 -177°; C3-N4-C5-C6 -99°; C8-C9-B10-O11 -97°; C9-B10-O11-H38 177°; N4 on C5 equatorial; C7 on C6 equatorial; B10 on C9 equatorial; C18 on C17 axial; C19 on C17 equatorial; hydrogen bond O11-H···O14 1.88 Å	5.4
4	C1-C2-C3-N4 -63°; C2-C3-N4-C5 -179°; C3-N4-C5-C6 -109°; C8-C9-B10-O11 44°; C9-B10-O11-H38 179°; N4 on C5 equatorial; C7 on C6 equatorial; B10 on C9 equatorial; C18 on C17 axial; C19 on C17 equatorial	20.2
5	C1-C2-C3-N4 179°; C2-C3-N4-C5 -175°; C3-N4-C5-C6 -97°; C8-C9-B10-O11 33°; C9-B10-O11-H38 -2°; N4 on C5 equatorial; C7 on C6 equatorial; B10 on C9 equatorial; C18 on C17 axial; C19 on C17 equatorial	27.5

CCCN[C@@H]1[C@H](C)C[C@H](B(O)OC(=O)O)C[C@@]1(C)CCO

conformer	shape	relative energy (kJ/mol)
1	C1-C2-C3-N4 64°; C2-C3-N4-C5 180°; C3-N4-C5-C6 -122°; C8-C9-B10-O11 -120°; C9-B10-O11-H38 179°; N4 on C5 axial; C7 on C6 equatorial; B10 on C9 equatorial; C18 on C17 equatorial; C19 on C17 axial; hydrogen bond O11-H···O14 1.87 Å	0.0
2	C1-C2-C3-N4 64°; C2-C3-N4-C5 179°; C3-N4-C5-C6 -121°; C8-C9-B10-O11 -104°; C9-B10-O11-H38 178°; N4 on C5 axial; C7 on C6 equatorial; B10 on C9 equatorial; C18 on C17 equatorial; C19 on C17 axial; hydrogen bond O11-H···O14 1.87 Å	4.0
3	C1-C2-C3-N4 180°; C2-C3-N4-C5 178°; C3-N4-C5-C6 -122°; C8-C9-B10-O11 -7°; C9-B10-O11-H38 -177°; N4 on C5 axial; C7 on C6 equatorial; B10 on C9 equatorial; C18 on C17 equatorial; C19 on C17 axial	16.4
4	C1-C2-C3-N4 -63°; C2-C3-N4-C5 178°; C3-N4-C5-C6 -119°; C8-C9-B10-O11 144°; C9-B10-O11-H38 -3°; N4 on C5 axial; C7 on C6 equatorial; B10 on C9 equatorial; C18 on C17 equatorial; C19 on C17 axial; hydrogen bond O15-H···O11 1.76 Å	31.1
5	C1-C2-C3-N4 80°; C2-C3-N4-C5 -90°; C3-N4-C5-C6 -96°; C8-C9-B10-O11 147°; C9-B10-O11-H38 -3°; N4 on C5 axial; C7 on C6 equatorial; B10 on C9 equatorial; C18 on C17 equatorial; C19 on C17 axial; hydrogen bond O15-H···O11 1.76 Å	48.9

CCCN[C@@H]1[C@H](C)C[C@H](B(O)OC(=O)O)C[C@]1(C)CCO

conformer	shape	relative energy (kJ/mol)
1	C1-C2-C3-N4 -63°; C2-C3-N4-C5 179°; C3-N4-C5-C6 -129°; C8-C9-B10-O11 -116°; C9-B10-O11-H38 178°; N4 on C5 axial; C7 on C6 equatorial; B10 on C9 equatorial; C18 on C17 axial; C19 on C17 equatorial; hydrogen bond O11-H···O14 1.87 Å	0.0
2	C1-C2-C3-N4 64°; C2-C3-N4-C5 -180°; C3-N4-C5-C6 -114°; C8-C9-B10-O11 141°; C9-B10-O11-H38 177°; N4 on C5 axial; C7 on C6 equatorial; B10 on C9 equatorial; C18 on C17 axial; C19 on C17 equatorial; hydrogen bond O11-H···O14 1.87 Å	1.8
3	C1-C2-C3-N4 64°; C2-C3-N4-C5 179°; C3-N4-C5-C6 -119°; C8-C9-B10-O11 66°; C9-B10-O11-H38 -178°; N4 on C5 axial; C7 on C6 equatorial; B10 on C9 equatorial; C18 on C17 axial; C19 on C17 equatorial; hydrogen bond O11-H···O14 1.87 Å	5.3
4	C1-C2-C3-N4 69°; C2-C3-N4-C5 88°; C3-N4-C5-C6 -134°; C8-C9-B10-O11 -111°; C9-B10-O11-H38 178°; N4 on C5 axial; C7 on C6 equatorial; B10 on C9 equatorial; C18 on C17 axial; C19 on C17 equatorial; hydrogen bond O11-H···O14 1.86 Å	8.0
5	C1-C2-C3-N4 68°; C2-C3-N4-C5 90°; C3-N4-C5-C6 -136°; C8-C9-B10-O11 -36°; C9-B10-O11-H38 -178°; N4 on C5 axial; C7 on C6 equatorial; B10 on C9 equatorial; C18 on C17 axial; C19 on C17 equatorial	21.5

CCCN[C@@H]1[C@@H]2CCC[C@@H]2S[C@@H]1Cl

conformer	shape	relative energy (kJ/mol)
1	C1-C2-C3-N4 -180°; C2-C3-N4-C5 179°; C3-N4-C5-C6 -175°	0.0
2	C1-C2-C3-N4 -64°; C2-C3-N4-C5 174°; C3-N4-C5-C6 -174°	0.8
3	C1-C2-C3-N4 -63°; C2-C3-N4-C5 -175°; C3-N4-C5-C6 -56°	2.6
4	C1-C2-C3-N4 -180°; C2-C3-N4-C5 -176°; C3-N4-C5-C6 -55°	2.8
5	C1-C2-C3-N4 56°; C2-C3-N4-C5 68°; C3-N4-C5-C6 -176°	3.5